Computed conformers (gas phase, atoms numbered as in the SMILES, hydrogens last, from a machine-learned potential, ±0.4 kJ/mol)

C[Si](C)(C)N(C(=O)[C@@H]1[C@H](C#N)OO[C@@H]1CN)C(F)F

| conformer | shape | ΔE (kJ/mol) |
| --- | --- | --- |
| 1 | C1-Si2-N5-C6 -66°; Si2-N5-C6-O7 4°; N5-C6-C8-C9 -155°; O13-C14-C15-N16 59°; C14-C15-N16-H34 58° | 0.00 |
| 2 | C1-Si2-N5-C6 -167°; Si2-N5-C6-O7 -14°; N5-C6-C8-C9 -58°; O13-C14-C15-N16 52°; C14-C15-N16-H34 -53° | 7.46 |
| 3 | C1-Si2-N5-C6 -167°; Si2-N5-C6-O7 -16°; N5-C6-C8-C9 -52°; O13-C14-C15-N16 -79°; C14-C15-N16-H34 85° | 7.85 |
| 4 | C1-Si2-N5-C6 104°; Si2-N5-C6-O7 160°; N5-C6-C8-C9 -60°; O13-C14-C15-N16 56°; C14-C15-N16-H34 -68° | 11.77 |

C[Si](C)(C)N(C(=O)[C@@H]1[C@H](C#N)OO[C@H]1CN)C(F)F

| conformer | shape | ΔE (kJ/mol) |
| --- | --- | --- |
| 1 | C1-Si2-N5-C6 -176°; Si2-N5-C6-O7 -5°; N5-C6-C8-C9 -90°; O13-C14-C15-N16 62°; C14-C15-N16-H34 -72° | 0.00 |
| 2 | C1-Si2-N5-C6 65°; Si2-N5-C6-O7 -5°; N5-C6-C8-C9 -86°; O13-C14-C15-N16 -179°; C14-C15-N16-H34 156° | 7.13 |
| 3 | C1-Si2-N5-C6 -56°; Si2-N5-C6-O7 -7°; N5-C6-C8-C9 -71°; O13-C14-C15-N16 62°; C14-C15-N16-H34 169° | 9.71 |
| 4 | C1-Si2-N5-C6 -66°; Si2-N5-C6-O7 3°; N5-C6-C8-C9 -167°; O13-C14-C15-N16 67°; C14-C15-N16-H34 -63° | 12.84 |

C[Si](C)(C)N(C(=O)[C@H]1[C@H](C#N)OO[C@@H]1CN)C(F)F

| conformer | shape | ΔE (kJ/mol) |
| --- | --- | --- |
| 1 | C1-Si2-N5-C6 61°; Si2-N5-C6-O7 -1°; N5-C6-C8-C9 162°; O13-C14-C15-N16 -74°; C14-C15-N16-H34 65° | 0.00 |
| 2 | C1-Si2-N5-C6 -57°; Si2-N5-C6-O7 -7°; N5-C6-C8-C9 174°; O13-C14-C15-N16 -80°; C14-C15-N16-H34 67° | 12.24 |
| 3 | C1-Si2-N5-C6 -64°; Si2-N5-C6-O7 1°; N5-C6-C8-C9 91°; O13-C14-C15-N16 63°; C14-C15-N16-H34 -59° | 14.51 |
| 4 | C1-Si2-N5-C6 56°; Si2-N5-C6-O7 177°; N5-C6-C8-C9 130°; O13-C14-C15-N16 -74°; C14-C15-N16-H34 179° | 14.59 |
| 5 | C1-Si2-N5-C6 68°; Si2-N5-C6-O7 -8°; N5-C6-C8-C9 178°; O13-C14-C15-N16 59°; C14-C15-N16-H34 63° | 17.81 |

CN(C)[C@@H]1CCN[C@@H](N(C)c2ccncn2)C1

| conformer | shape | ΔE (kJ/mol) |
| --- | --- | --- |
| 1 | C1-N2-C4-C5 -68°; N7-C8-N9-C10 49°; C8-N9-C11-C12 168°; N2 on C4 axial; N9 on C8 equatorial | 0.00 |
| 2 | C1-N2-C4-C5 -175°; N7-C8-N9-C10 78°; C8-N9-C11-C12 173° | 9.77 |
| 3 | C1-N2-C4-C5 76°; N7-C8-N9-C10 78°; C8-N9-C11-C12 171° | 11.26 |
| 4 | C1-N2-C4-C5 -77°; N7-C8-N9-C10 59°; C8-N9-C11-C12 -174° | 13.58 |
| 5 | C1-N2-C4-C5 59°; N7-C8-N9-C10 57°; C8-N9-C11-C12 -173° | 13.78 |